## Conformers (computed, gas phase, atoms numbered as in the SMILES, hydrogens last, machine-learned potential, ±0.4 kJ/mol)

### C=Cc1nncnc1Oc1ccc2ncncc2c1

| conformer | shape | relative energy (kJ/mol) |
| --- | --- | --- |
| 1 | C1-C2-C3-N4 2°; N7-C8-O9-C10 -5°; C8-O9-C10-C11 -69° | 0.00 |
| 2 | C1-C2-C3-N4 0°; N7-C8-O9-C10 3°; C8-O9-C10-C11 73° | 0.01 |
| 3 | C1-C2-C3-N4 179°; N7-C8-O9-C10 -3°; C8-O9-C10-C11 -78° | 0.55 |
| 4 | C1-C2-C3-N4 -4°; N7-C8-O9-C10 -2°; C8-O9-C10-C11 114° | 1.94 |
| 5 | C1-C2-C3-N4 0°; N7-C8-O9-C10 0°; C8-O9-C10-C11 180° | 6.94 |

### N=C(CO)OCC=O

| conformer | shape | relative energy (kJ/mol) |
| --- | --- | --- |
| 1 | N1-C2-C3-O4 -6°; C2-C3-O4-H12 -79°; N1-C2-O5-C6 6°; C2-O5-C6-C7 75°; O5-C6-C7-O8 4° | 0.00 |
| 2 | N1-C2-C3-O4 -5°; C2-C3-O4-H12 -80°; N1-C2-O5-C6 1°; C2-O5-C6-C7 -69°; O5-C6-C7-O8 177° | 0.75 |
| 3 | N1-C2-C3-O4 -1°; C2-C3-O4-H12 178°; N1-C2-O5-C6 2°; C2-O5-C6-C7 -70°; O5-C6-C7-O8 177° | 1.26 |
| 4 | N1-C2-C3-O4 -1°; C2-C3-O4-H12 -180°; N1-C2-O5-C6 1°; C2-O5-C6-C7 -179°; O5-C6-C7-O8 -174°; hydrogen bond N1-H···O4 2.21 Å | 5.16 |
| 5 | N1-C2-C3-O4 7°; C2-C3-O4-H12 81°; N1-C2-O5-C6 2°; C2-O5-C6-C7 -177°; O5-C6-C7-O8 1° | 7.13 |

### CC(=O)C[C@H](F)Cl

| conformer | shape | relative energy (kJ/mol) |
| --- | --- | --- |
| 1 | C1-C2-C4-C5 157°; C2-C4-C5-F6 -70° | 0.00 |
| 2 | C1-C2-C4-C5 -153°; C2-C4-C5-F6 -169° | 0.16 |
| 3 | C1-C2-C4-C5 -51°; C2-C4-C5-F6 69° | 6.09 |
| 4 | C1-C2-C4-C5 -41°; C2-C4-C5-F6 -58° | 6.54 |
| 5 | C1-C2-C4-C5 53°; C2-C4-C5-F6 43° | 10.44 |